Distorted molecules, computed positions (pm) and forces (nN, ±0.014). Atoms in the order of the SMILES, hydrogens last

CS/C=C/C=C\c1ccccc1

Energy above the relaxed shape: 166 zJ

atom,x (pm),y (pm),z (pm),Fx (nN),Fy (nN),Fz (nN)
C1,321.0,-168.1,71.1,0.039,-0.022,0.042
S2,390.4,-142.0,-92.2,0.011,0.000,-0.017
C3,265.8,-49.1,-169.1,-0.007,0.017,-0.025
C4,148.2,-8.6,-117.7,0.036,-0.022,0.000
C5,55.8,72.3,-194.6,-0.049,-0.005,0.035
C6,-66.9,113.0,-156.4,0.072,-0.048,-0.097
C7,-137.7,78.0,-32.5,0.061,0.551,-0.344
C8,-214.4,175.6,32.0,-0.323,5.890,-2.478
C9,-283.1,146.9,149.2,-0.129,0.612,-0.069
C10,-277.7,19.0,203.6,0.089,-0.044,-0.117
C11,-204.3,-79.8,139.1,0.014,-0.104,0.029
C12,-135.1,-50.9,22.1,-0.113,0.101,0.102
H13,303.3,-73.3,121.3,-0.003,0.013,0.005
H14,228.5,-225.1,65.3,-0.014,-0.003,-0.005
H15,394.9,-225.1,126.9,-0.034,0.015,-0.022
H16,291.8,-23.6,-271.3,-0.006,-0.008,0.033
H17,121.7,-33.3,-15.9,0.005,0.008,-0.011
H18,91.7,106.6,-290.9,0.007,-0.007,0.000
H19,-119.2,181.4,-222.2,-0.020,-0.006,0.048
H20,-220.5,305.0,-22.8,0.346,-6.960,2.929
H21,-341.0,224.2,197.8,0.015,-0.045,0.002
H22,-331.4,-3.7,294.6,-0.016,0.029,-0.004
H23,-201.8,-180.2,179.3,0.005,0.027,-0.008
H24,-81.5,-129.2,-29.5,0.015,0.009,-0.027

N#CC[C@@H]1C(=O)NC(=O)[C@H]1C1CCC1

Energy above the relaxed shape: 337 zJ

atom,x (pm),y (pm),z (pm),Fx (nN),Fy (nN),Fz (nN)
N1,263.2,187.6,164.4,-6.960,-4.962,3.048
C2,167.4,124.6,205.4,10.514,7.259,-4.515
C3,49.5,64.5,246.7,-3.252,-2.173,5.642
C4,-50.1,42.9,138.6,-2.098,-3.316,-0.010
C5,-177.3,-19.6,195.5,1.759,-4.082,-1.929
O6,-245.8,17.0,283.9,-1.892,2.207,2.699
N7,-197.0,-144.5,134.0,1.544,0.914,-2.166
C8,-106.6,-181.2,31.3,1.766,13.272,9.032
O9,-93.4,-280.3,-20.5,0.325,-10.045,-5.949
C10,-7.3,-54.7,31.8,-2.632,-0.191,-4.092
C11,-17.5,8.5,-109.2,3.040,-2.872,-1.539
C12,42.5,-87.1,-237.6,-4.039,9.240,2.165
C13,84.8,54.5,-297.2,4.413,-1.956,3.896
C14,88.9,117.9,-149.5,-9.953,-1.774,-5.951
H15,74.5,-32.3,300.7,-0.487,1.340,-1.275
H16,0.6,125.3,328.7,0.969,-0.624,-1.353
H17,-87.8,130.6,96.1,0.067,2.894,-1.073
H18,-268.9,-205.9,159.1,-2.014,-1.037,0.946
H19,92.2,-87.1,44.7,1.856,-0.984,0.344
H20,-120.1,38.3,-132.6,0.190,0.147,0.026
H21,-30.8,-138.7,-289.8,-1.620,-1.970,-1.380
H22,121.9,-139.1,-202.6,3.722,-2.859,1.332
H23,185.7,52.7,-341.4,-0.858,0.204,-0.404
H24,14.8,98.5,-361.5,-1.627,0.900,-1.146
H25,172.2,108.8,-99.6,7.384,-1.129,3.720
H26,49.4,216.0,-139.0,-0.115,1.599,-0.071

Cc1ccc([C@@H]2CC[C@H](CO)C2)cc1

Energy above the relaxed shape: 110 zJ

atom,x (pm),y (pm),z (pm),Fx (nN),Fy (nN),Fz (nN)
C1,-212.0,-51.7,-461.1,-0.035,-0.039,0.007
C2,-164.7,-46.8,-318.5,0.103,-0.142,0.696
C3,-78.8,54.5,-275.4,0.054,0.058,-0.037
C4,-34.9,60.1,-144.0,-0.451,-0.601,-0.084
C5,-75.3,-35.5,-50.4,-2.033,-3.225,0.930
C6,-27.7,-30.6,92.2,0.225,0.278,0.044
C7,-60.1,98.4,168.2,0.050,-0.029,0.040
C8,27.1,90.2,294.2,-0.003,0.017,0.061
C9,147.5,-0.2,257.2,0.008,0.002,-0.019
C10,280.0,70.1,278.9,0.011,0.007,0.058
O11,392.0,-10.5,246.1,0.008,-0.024,-0.025
C12,124.1,-39.8,110.6,0.007,0.003,0.030
C13,-164.8,-145.4,-85.0,5.401,12.508,-11.797
C14,-205.0,-142.0,-225.5,-0.065,-1.581,3.550
H15,-127.8,-56.4,-530.2,-0.002,-0.006,0.027
H16,-274.9,-138.8,-478.5,0.010,0.015,0.006
H17,-269.9,37.2,-486.1,0.006,-0.017,0.017
H18,-45.8,129.8,-345.9,-0.011,-0.005,0.009
H19,31.9,140.0,-114.1,-0.025,-0.064,0.094
H20,-73.2,-114.3,146.1,0.020,0.036,0.023
H21,-166.3,108.9,189.9,-0.025,0.004,0.004
H22,-30.6,183.9,107.0,-0.001,0.005,-0.007
H23,-28.9,46.1,376.7,0.001,0.007,-0.011
H24,59.8,188.8,327.4,0.003,0.005,0.000
H25,146.8,-90.2,318.9,0.007,-0.005,0.012
H26,292.4,96.1,384.0,-0.005,-0.001,-0.028
H27,281.1,163.4,221.2,-0.005,0.013,-0.019
H28,384.2,-35.8,153.9,0.003,0.014,0.024
H29,163.4,-138.3,85.5,-0.004,0.001,0.003
H30,171.8,33.2,44.2,0.000,0.002,0.000
H31,-193.5,-211.8,-23.0,-3.147,-7.258,6.782
H32,-271.5,-221.7,-256.2,-0.100,0.023,-0.393

OB(O)CBCl

Energy above the relaxed shape: 47 zJ

atom,x (pm),y (pm),z (pm),Fx (nN),Fy (nN),Fz (nN)
O1,144.2,139.9,-77.1,2.058,0.315,0.892
B2,43.6,55.1,-72.3,-1.756,-4.249,3.273
O3,-64.1,66.6,-151.8,-2.854,-0.979,-0.875
C4,52.4,-67.5,41.1,-1.899,2.443,-1.496
B5,-70.9,-59.1,134.6,3.198,1.194,2.004
Cl6,-223.3,-112.3,81.3,-2.275,-0.692,-0.745
H7,128.8,204.2,-143.1,-0.050,1.929,-1.698
H8,-139.5,3.5,-135.0,2.461,1.674,-0.227
H9,145.9,-55.7,90.5,1.122,-0.296,0.643
H10,45.0,-156.5,-18.9,0.358,-0.888,-0.392
H11,-62.3,-14.4,249.0,-0.360,-0.453,-1.379